Bond lengths and angles, calculated (isolated molecules, atoms numbered as in the SMILES, hydrogens last)

**C#C[C@H]1CN[C@@H](Cl)[C@@H]1C(=O)CN**

bond: length (Å)
- C1#C2: 1.205
- C2-C3: 1.456
- C3-C4: 1.533
- C4-N5: 1.455
- N5-C6: 1.413
- C6-Cl7: 1.855
- C6-C8: 1.530
- C8-C9: 1.518
- C9=O10: 1.210
- C9-C11: 1.520
- C11-N12: 1.445
- C8-C3: 1.562
- C1-H13: 1.062
- C3-H14: 1.092
- C4-H15: 1.095
- C4-H16: 1.087
- N5-H17: 1.009
- C6-H18: 1.082
- C8-H19: 1.088
- C11-H20: 1.094
- C11-H21: 1.092
- N12-H22: 1.011
- N12-H23: 1.012

angle: value (degrees)
- C1-C2-C3: 179.5
- C2-C3-C4: 114.4
- C2-C3-C8: 114.0
- C4-C3-C8: 102.8
- C3-C4-N5: 100.4
- C4-N5-C6: 107.2
- N5-C6-Cl7: 112.6
- N5-C6-C8: 104.7
- Cl7-C6-C8: 108.6
- C6-C8-C9: 113.0
- C6-C8-C3: 104.1
- C9-C8-C3: 110.8
- C8-C9-O10: 122.4
- C8-C9-C11: 115.7

**CC(C)c1cccc(C(=O)OCS(C)(=O)=O)c1**

bond: length (Å)
- C1-C2: 1.528
- C2-C3: 1.527
- C2-C4: 1.511
- C4:C5: 1.395
- C5:C6: 1.392
- C6:C7: 1.387
- C7:C8: 1.396
- C8-C9: 1.480
- C9=O10: 1.205
- C9-O11: 1.358
- O11-C12: 1.411
- C12-S13: 1.795
- S13-C14: 1.763
- S13=O15: 1.433
- S13=O16: 1.431
- C8:C17: 1.393
- C17:C4: 1.393
- C1-H18: 1.090
- C1-H19: 1.091
- C1-H20: 1.089
- C2-H21: 1.093
- C3-H22: 1.089
- C3-H23: 1.091
- C3-H24: 1.090
- C5-H25: 1.083
- C6-H26: 1.080
- C7-H27: 1.079
- C12-H28: 1.087
- C12-H29: 1.087
- C14-H30: 1.085
- C14-H31: 1.088
- C14-H32: 1.086
- C17-H33: 1.082

angle: value (degrees)
- C1-C2-C3: 110.7
- C1-C2-C4: 111.1
- C3-C2-C4: 111.5
- C2-C4-C5: 121.0
- C2-C4-C17: 120.9
- C5-C4-C17: 118.1
- C4-C5-C6: 121.3
- C5-C6-C7: 120.2
- C6-C7-C8: 119.0
- C7-C8-C9: 122.0
- C7-C8-C17: 120.6
- C9-C8-C17: 117.4
- C8-C9-O10: 125.2
- C8-C9-O11: 111.9

**CC/C=C/[C@H]1C[C@@H]1CC(C)=O**

bond: length (Å)
- C1-C2: 1.527
- C2-C3: 1.496
- C3=C4: 1.334
- C4-C5: 1.483
- C5-C6: 1.511
- C6-C7: 1.503
- C7-C8: 1.499
- C8-C9: 1.516
- C9-C10: 1.507
- C9=O11: 1.211
- C7-C5: 1.498
- C1-H12: 1.089
- C1-H13: 1.090
- C1-H14: 1.089
- C2-H15: 1.091
- C2-H16: 1.093
- C3-H17: 1.087
- C4-H18: 1.087
- C5-H19: 1.085
- C6-H20: 1.080
- C6-H21: 1.081
- C7-H22: 1.080
- C8-H23: 1.096
- C8-H24: 1.094
- C10-H25: 1.091
- C10-H26: 1.085
- C10-H27: 1.090

angle: value (degrees)
- C1-C2-C3: 112.0
- C2-C3-C4: 124.5
- C3-C4-C5: 124.2
- C4-C5-C6: 120.5
- C4-C5-C7: 120.9
- C6-C5-C7: 59.9
- C5-C6-C7: 59.6
- C6-C7-C8: 120.1
- C6-C7-C5: 60.5
- C8-C7-C5: 119.8
- C7-C8-C9: 113.1
- C8-C9-C10: 116.3
- C8-C9-O11: 121.9
- C10-C9-O11: 121.9

**CC/C=C\[C@H]1C[C@H]1CC(C)=O**

bond: length (Å)
- C1-C2: 1.527
- C2-C3: 1.497
- C3=C4: 1.338
- C4-C5: 1.485
- C5-C6: 1.506
- C6-C7: 1.499
- C7-C8: 1.500
- C8-C9: 1.517
- C9-C10: 1.506
- C9=O11: 1.211
- C7-C5: 1.514
- C1-H12: 1.090
- C1-H13: 1.089
- C1-H14: 1.090
- C2-H15: 1.089
- C2-H16: 1.093
- C3-H17: 1.086
- C4-H18: 1.085
- C5-H19: 1.081
- C6-H20: 1.079
- C6-H21: 1.082
- C7-H22: 1.080
- C8-H23: 1.095
- C8-H24: 1.092
- C10-H25: 1.090
- C10-H26: 1.091
- C10-H27: 1.085

angle: value (degrees)
- C1-C2-C3: 111.8
- C2-C3-C4: 125.9
- C3-C4-C5: 124.7
- C4-C5-C6: 119.7
- C4-C5-C7: 119.6
- C6-C5-C7: 59.5
- C5-C6-C7: 60.5
- C6-C7-C8: 120.3
- C6-C7-C5: 60.0
- C8-C7-C5: 118.2
- C7-C8-C9: 112.7
- C8-C9-C10: 116.2
- C8-C9-O11: 121.8
- C10-C9-O11: 122.0

**C=C/C(C)=C\N**

bond: length (Å)
- C1=C2: 1.342
- C2-C3: 1.454
- C3-C4: 1.500
- C3=C5: 1.349
- C5-N6: 1.392
- C1-H7: 1.081
- C1-H8: 1.080
- C2-H9: 1.084
- C4-H10: 1.088
- C4-H11: 1.092
- C4-H12: 1.092
- C5-H13: 1.082
- N6-H14: 1.006
- N6-H15: 1.005

angle: value (degrees)
- C1-C2-C3: 125.0
- C2-C3-C4: 118.5
- C2-C3-C5: 121.8
- C4-C3-C5: 119.7
- C3-C5-N6: 127.2